**Interaction energies (calculated, gas phase, molecules kept rigid in the shapes that they have in contact, zero with the same shapes far apart, ±0.1 kcal/mol)**

**N/C=C/C[SiH3] and hydrogen fluoride (F), N···H**

distance (Å): energy (kcal/mol)
1.32: -2.4
1.52: -9.9
1.72: -11.5
1.92: -10.7
2.12: -9.1
2.42: -6.8
2.72: -4.9
3.22: -2.8
3.72: -1.7
4.72: -0.7
5.72: -0.4
7.72: -0.1

**CCN=C=S and furan (c1ccoc1), S···C**

3.50: -3.2
3.70: -4.7
3.90: -5.0
4.10: -4.8
4.30: -4.4
4.60: -3.6
4.90: -2.9
5.40: -1.9
5.90: -1.3
6.90: -0.6
7.90: -0.3
9.90: -0.1

**fluoromethane (CF) and nitromethane (C[N+](=O)[O-]), C···N**

2.86: -1.5
3.06: -4.1
3.26: -4.7
3.46: -4.4
3.66: -3.8
3.96: -2.9
4.26: -2.2
4.76: -1.4
5.26: -0.9
6.26: -0.4
7.26: -0.3
9.26: -0.1

**O/C=C/[C@@H]1CO1 and N-methylacetamide (CNC(C)=O), H···O**

1.38: -4.0
1.58: -9.7
1.78: -10.9
1.98: -10.3
2.18: -9.0
2.48: -7.0
2.78: -5.3
3.28: -3.4
3.78: -2.2
4.78: -1.1
5.78: -0.6
7.78: -0.3

**C[C@@H](N)P(C)C and chloromethane (CCl), C···Cl**

3.46: -2.2
3.66: -3.9
3.86: -4.3
4.06: -4.0
4.26: -3.6
4.56: -2.8
4.86: -2.1
5.36: -1.3
5.86: -0.8
6.86: -0.4
7.86: -0.2
9.86: -0.1

**Brc1cc[nH]n1 and 2-pyridone (O=c1cccc[nH]1), H···O**

1.35: -7.3
1.55: -17.7
1.75: -20.0
1.95: -18.8
2.15: -16.3
2.45: -12.4
2.75: -9.2
3.25: -5.7
3.75: -3.6
4.75: -1.7
5.75: -1.0
7.75: -0.4